# Calculated bond dissociation enthalpies (gas phase, 298.15 K, machine-learned potential, ±0.02 eV)

## N#CC1CC(S)CCC1C(F)(F)F

bond: radicals formed, bond dissociation enthalpy (eV)
C-C: [C]#N + FC(F)(F)C1[CH]CC(S)CC1, 5.073
C-S: N#CC1C[CH]CCC1C(F)(F)F + [SH], 3.233
C-C: N#CC1[CH]CCC(S)C1 + F[C](F)F, 4.265
C-F: N#CC1CC(S)CCC1[C](F)F + [F], 5.476
C-H: N#C[C]1CC(S)CCC1C(F)(F)F + [H], 3.992
C-H: N#CC1[CH]C(S)CCC1C(F)(F)F + [H], 4.404
C-H: N#CC1C[C](S)CCC1C(F)(F)F + [H], 4.060
S-H: N#CC1CC([S])CCC1C(F)(F)F + [H], 3.811
C-H: N#CC1CC(S)[CH]CC1C(F)(F)F + [H], 4.335
C-H: N#CC1CC(S)C[CH]C1C(F)(F)F + [H], 4.362
C-H: N#CC1CC(S)CC[C]1C(F)(F)F + [H], 4.336

## N#CC1CCC(C2CC2)C(C2CC2)C1

C-C: [C]#N + [CH]1CCC(C2CC2)C(C2CC2)C1, 5.245
C-C: N#CC1CC[CH]C(C2CC2)C1 + [CH]1CC1, 4.254
C-C: N#CC1C[CH]C(C2CC2)CC1 + [CH]1CC1, 4.273
C-H: N#C[C]1CCC(C2CC2)C(C2CC2)C1 + [H], 3.929
C-H: N#CC1[CH]CC(C2CC2)C(C2CC2)C1 + [H], 4.353
C-H: N#CC1C[CH]C(C2CC2)C(C2CC2)C1 + [H], 4.342
C-H: N#CC1CC[C](C2CC2)C(C2CC2)C1 + [H], 4.218
C-H: N#CC1CCC([C]2CC2)C(C2CC2)C1 + [H], 4.594
C-H: N#CC1CCC(C2[CH]C2)C(C2CC2)C1 + [H], 4.729
C-H: N#CC1CCC(C2CC2)[C](C2CC2)C1 + [H], 4.218
C-H: N#CC1CCC(C2CC2)C([C]2CC2)C1 + [H], 4.602
C-H: N#CC1CCC(C2CC2)C(C2[CH]C2)C1 + [H], 4.719
C-H: N#CC1[CH]C(C2CC2)C(C2CC2)CC1 + [H], 4.360

## NC(=O)C1CC(F)CCC1CO

C-N: [NH2] + O=[C]C1CC(F)CCC1CO, 4.376
C-C: N[C]=O + OCC1[CH]CC(F)CC1, 3.835
C-F: NC(=O)C1C[CH]CCC1CO + [F], 5.016
C-C: NC(=O)C1[CH]CCC(F)C1 + [CH2]O, 3.832
C-O: [CH2]C1CCC(F)CC1C(N)=O + [OH], 4.152
N-H: [NH]C(=O)C1CC(F)CCC1CO + [H], 4.957
C-H: NC(=O)[C]1CC(F)CCC1CO + [H], 4.074
C-H: NC(=O)C1[CH]C(F)CCC1CO + [H], 4.394
C-H: NC(=O)C1C[C](F)CCC1CO + [H], 4.305
C-H: NC(=O)C1CC(F)[CH]CC1CO + [H], 4.354
C-H: NC(=O)C1CC(F)C[CH]C1CO + [H], 4.300
C-H: NC(=O)C1CC(F)CC[C]1CO + [H], 4.229
C-H: NC(=O)C1CC(F)CCC1[CH]O + [H], 4.145
O-H: NC(=O)C1CC(F)CCC1C[O] + [H], 4.578

## NC(=O)C1CCC(CO)C(Cc2ccccc2)C1

C-N: [NH2] + O=[C]C1CCC(CO)C(Cc2ccccc2)C1, 4.265
C-C: N[C]=O + OCC1CC[CH]CC1Cc1ccccc1, 3.795
C-C: NC(=O)C1CC[CH]C(Cc2ccccc2)C1 + [CH2]O, 3.707
C-O: [CH2]C1CCC(C(N)=O)CC1Cc1ccccc1 + [OH], 4.075
C-C: NC(=O)C1C[CH]C(CO)CC1 + [CH2]c1ccccc1, 3.328
C-C: [CH2]C1CC(C(N)=O)CCC1CO + [c]1ccccc1, 4.485
N-H: [NH]C(=O)C1CCC(CO)C(Cc2ccccc2)C1 + [H], 4.859
C-H: NC(=O)[C]1CCC(CO)C(Cc2ccccc2)C1 + [H], 4.047
C-H: NC(=O)C1[CH]CC(CO)C(Cc2ccccc2)C1 + [H], 4.312
C-H: NC(=O)C1C[CH]C(CO)C(Cc2ccccc2)C1 + [H], 4.260
C-H: NC(=O)C1CC[C](CO)C(Cc2ccccc2)C1 + [H], 4.252
C-H: NC(=O)C1CCC([CH]O)C(Cc2ccccc2)C1 + [H], 4.156
O-H: NC(=O)C1CCC(C[O])C(Cc2ccccc2)C1 + [H], 4.533
C-H: NC(=O)C1CCC(CO)[C](Cc2ccccc2)C1 + [H], 4.199
C-H: NC(=O)C1CCC(CO)C([CH]c2ccccc2)C1 + [H], 3.779
C-H: NC(=O)C1CCC(CO)C(Cc2[c]cccc2)C1 + [H], 4.858
C-H: NC(=O)C1CCC(CO)C(Cc2c[c]ccc2)C1 + [H], 4.880
C-H: NC(=O)C1CCC(CO)C(Cc2cc[c]cc2)C1 + [H], 4.900
C-H: NC(=O)C1[CH]C(Cc2ccccc2)C(CO)CC1 + [H], 4.312

## NC(=O)C1CCC(S)CC1O

C-N: [NH2] + O=[C]C1CCC(S)CC1O, 4.359
C-C: N[C]=O + OC1[CH]CCC(S)C1, 3.900
C-S: NC(=O)C1CC[CH]CC1O + [SH], 3.249
C-O: NC(=O)C1[CH]CC(S)CC1 + [OH], 4.274
N-H: [NH]C(=O)C1CCC(S)CC1O + [H], 4.913
C-H: NC(=O)[C]1CCC(S)CC1O + [H], 4.129
C-H: NC(=O)C1[CH]CC(S)CC1O + [H], 4.284
C-H: NC(=O)C1C[CH]C(S)CC1O + [H], 4.326
C-H: NC(=O)C1CC[C](S)CC1O + [H], 4.052
S-H: NC(=O)C1CCC([S])CC1O + [H], 3.785
C-H: NC(=O)C1CCC(S)[CH]C1O + [H], 4.338
C-H: NC(=O)C1CCC(S)C[C]1O + [H], 4.067
O-H: NC(=O)C1CCC(S)CC1[O] + [H], 4.653

## NC(=O)C1CCC(c2ccccc2)CC1S

C-N: [NH2] + O=[C]C1CCC(c2ccccc2)CC1S, 4.328
C-C: N[C]=O + SC1[CH]CCC(c2ccccc2)C1, 3.765
C-C: NC(=O)C1CC[CH]CC1S + [c]1ccccc1, 4.425
C-S: NC(=O)C1[CH]CC(c2ccccc2)CC1 + [SH], 3.303
N-H: [NH]C(=O)C1CCC(c2ccccc2)CC1S + [H], 4.876
C-H: NC(=O)[C]1CCC(c2ccccc2)CC1S + [H], 4.005
C-H: NC(=O)C1[CH]CC(c2ccccc2)CC1S + [H], 4.314
C-H: NC(=O)C1C[CH]C(c2ccccc2)CC1S + [H], 4.298
C-H: NC(=O)C1CC[C](c2ccccc2)CC1S + [H], 3.847
C-H: NC(=O)C1CCC(c2[c]cccc2)CC1S + [H], 4.849
C-H: NC(=O)C1CCC(c2c[c]ccc2)CC1S + [H], 4.877
C-H: NC(=O)C1CCC(c2cc[c]cc2)CC1S + [H], 4.898
C-H: NC(=O)C1CCC(c2ccccc2)[CH]C1S + [H], 4.317
C-H: NC(=O)C1CCC(c2ccccc2)C[C]1S + [H], 4.099
S-H: NC(=O)C1CCC(c2ccccc2)CC1[S] + [H], 3.821

## NC1CCC(C(F)(F)F)C(N)C1

C-N: [NH2] + NC1C[CH]CCC1C(F)(F)F, 3.760
C-C: NC1[CH]CCC(N)C1 + F[C](F)F, 4.337
C-F: NC1CCC([C](F)F)C(N)C1 + [F], 5.482
C-N: NC1C[CH]C(C(F)(F)F)CC1 + [NH2], 3.711
N-H: [NH]C1CCC(C(F)(F)F)C(N)C1 + [H], 4.363
C-H: N[C]1CCC(C(F)(F)F)C(N)C1 + [H], 3.941
C-H: NC1[CH]CC(C(F)(F)F)C(N)C1 + [H], 4.332
C-H: NC1C[CH]C(C(F)(F)F)C(N)C1 + [H], 4.313
C-H: NC1CC[C](C(F)(F)F)C(N)C1 + [H], 4.333
C-H: N[C]1CC(N)CCC1C(F)(F)F + [H], 3.957
N-H: [NH]C1CC(N)CCC1C(F)(F)F + [H], 4.411
C-H: NC1[CH]C(N)C(C(F)(F)F)CC1 + [H], 4.361

## NC1CCC(O)CC1C=O

C-N: [NH2] + O=CC1[CH]CCC(O)C1, 3.758
C-O: NC1CC[CH]CC1C=O + [OH], 4.165
C-C: NC1[CH]CC(O)CC1 + [CH]=O, 3.655
N-H: [NH]C1CCC(O)CC1C=O + [H], 4.396
C-H: N[C]1CCC(O)CC1C=O + [H], 3.955
C-H: NC1[CH]CC(O)CC1C=O + [H], 4.334
C-H: NC1C[CH]C(O)CC1C=O + [H], 4.334
C-H: NC1CC[C](O)CC1C=O + [H], 4.094
O-H: NC1CCC([O])CC1C=O + [H], 4.599
C-H: NC1CCC(O)[CH]C1C=O + [H], 4.341
C-H: NC1CCC(O)C[C]1C=O + [H], 3.880
C-H: NC1CCC(O)CC1[C]=O + [H], 3.896